Computed geometry (gas phase, Å, at the energy minimum)

23
C9H10O3S
C 0.1697 0.0758 0.5236
H 0.0832 1.9927 1.8914
C 1.7545 0.1083 -1.6040
H 2.1662 -2.2896 0.5750
C -3.2966 0.4234 1.3529
C 0.8837 0.7557 -2.6458
O -1.9836 0.3717 1.4337
O 2.9622 0.1927 -1.6139
H -5.5526 0.5384 1.3322
H 0.9375 -0.4716 2.5663
H 0.4171 -1.4314 -0.9908
H 1.5032 1.1938 -3.4219
C 1.0483 -0.6757 -0.5186
C -4.4939 0.4842 1.3477
S 0.7452 1.7854 0.7469
C -1.3036 0.0724 0.2566
H 0.0214 -1.7416 1.7219
C 1.8719 -1.2473 0.6451
H 2.7486 -0.6303 0.8243
H 0.2730 1.5304 -2.1801
O -1.8558 -0.1598 -0.7715
C 0.7066 -0.9033 1.5972
H 0.1938 0.0258 -3.0682

Structure: C#COC(=O)[C@@]1(S)CC[C@@H]1C(C)=O

30
C11H16O3
C -2.1839 1.0553 -0.7529
C 1.1824 0.3329 1.8306
H 4.3333 -1.7753 0.4121
C -1.2556 0.4114 0.2468
H -3.7054 -0.1209 -3.3294
C -0.1462 0.6207 2.4911
C -3.4570 0.7098 -2.6792
O -2.4911 2.2197 -0.7736
C 3.2634 -1.9011 0.3608
H -2.9294 1.4850 -3.2285
H -1.6813 -0.5616 0.5084
C 0.1101 0.1743 -0.4087
H 0.0263 1.2564 3.3564
H -4.3543 1.1355 -2.2384
H 2.8468 -2.5518 1.1159
H 3.2423 -1.7752 -1.8627
C 2.6109 -1.8976 -0.9966
C -1.1094 1.2711 1.4948
H -0.7343 2.2531 1.2029
H 2.9832 0.1738 -0.3113
O 2.2290 0.7664 2.2573
H 0.5229 1.1362 -0.7281
C 1.0951 -0.4973 0.5588
H -0.5682 -0.3278 2.8367
H 0.0037 -0.4473 -1.2974
C 2.4382 -0.7283 -0.0692
H 0.6635 -1.4651 0.8462
O -2.6142 0.1614 -1.6595
H 1.7592 -2.5466 -1.1451
H -2.0802 1.4331 1.9619

Structure: COC(=O)[C@@H]1CCC(=O)[C@H](C2CC2)C1

9
C3H2BrF3
C -0.3216 -0.2849 -1.2446
F -0.8875 -0.9072 1.3216
H 1.0943 1.0731 -0.4515
Br 0.0044 0.0820 -3.0503
H -1.0833 -1.0283 -1.0735
F 1.1569 -0.4089 1.7879
F -0.3527 1.1216 1.8148
C 0.3346 0.3277 -0.2694
C 0.0550 0.0249 1.1649

Structure: FC(F)(F)/C=C/Br

10
C3H3NO3
C 0.2267 0.1396 -0.6951
N -2.1279 0.6656 1.7969
H 1.3120 -1.6819 -0.7155
C 1.4922 -0.6244 -0.8942
O -3.0174 0.9295 2.5650
H 1.8471 -0.4663 -1.9054
C -1.3780 0.5645 0.8881
O -0.3463 0.8434 -1.4628
O -0.2446 -0.0827 0.5989
H 2.2363 -0.2873 -0.1759

Structure: CC(=O)OC#[N+][O-]

25
C8H7F3N2O4S
N -1.7882 -1.7245 -2.6918
H 0.7867 -2.0452 -3.2314
H 0.0156 1.0434 3.8278
H 1.2842 1.1959 2.6095
O -1.5164 -2.5615 -3.5383
C 0.3011 0.7776 2.8113
F 0.8710 -1.1609 1.5785
S -0.2247 2.0525 0.4790
H 2.6829 -0.7303 -2.2830
N -0.6414 1.3233 1.8710
H -1.9870 0.2793 -0.9603
C 0.3865 -0.7322 2.7463
C 1.6676 -0.5127 -1.9871
F 1.1794 -1.1941 3.7134
F -0.8206 -1.2886 2.9040
O -2.9103 -1.4849 -2.2745
C 0.1042 0.7765 -0.6980
C -0.9639 0.0607 -1.2259
O 1.0128 2.7166 0.7201
C 0.6207 -1.2505 -2.5216
C -0.6747 -0.9466 -2.1276
C 1.4146 0.5043 -1.0717
O -1.4014 2.7271 0.0489
H -1.6161 1.0834 1.9522
H 2.2175 1.0911 -0.6510

Structure: O=[N+]([O-])c1cccc(S(=O)(=O)NCC(F)(F)F)c1